## Conformers, calculated (gas phase, atoms numbered as in the SMILES, hydrogens last, ±0.4 kJ/mol)

### COC(=O)[C@H](O)[C@@H](O)CCc1ccccc1

conformer,shape,ΔE (kJ/mol)
1,C1-O2-C3-O4 2°; O2-C3-C5-O6 178°; C3-C5-O6-H21 7°; C3-C5-C7-O8 59°; C5-C7-O8-H23 53°; hydrogen bond O6-H···O4 2.02 Å,0.00
2,C1-O2-C3-O4 2°; O2-C3-C5-O6 179°; C3-C5-O6-H21 6°; C3-C5-C7-O8 53°; C5-C7-O8-H23 60°; hydrogen bond O6-H···O4 2.02 Å,5.52
3,C1-O2-C3-O4 2°; O2-C3-C5-O6 177°; C3-C5-O6-H21 8°; C3-C5-C7-O8 60°; C5-C7-O8-H23 52°; hydrogen bond O6-H···O4 2.03 Å,6.26
4,C1-O2-C3-O4 2°; O2-C3-C5-O6 -157°; C3-C5-O6-H21 -23°; C3-C5-C7-O8 172°; C5-C7-O8-H23 -46°; hydrogen bond O6-H···O4 2.11 Å; hydrogen bond O8-H···O6 2.16 Å,7.91
5,C1-O2-C3-O4 0°; O2-C3-C5-O6 29°; C3-C5-O6-H21 -34°; C3-C5-C7-O8 173°; C5-C7-O8-H23 -43°; hydrogen bond O8-H···O6 2.15 Å,11.78

### CC1(NC(=O)c2nnsn2)CCC1

conformer,shape,ΔE (kJ/mol)
1,C1-C2-N3-C4 -180°; C2-N3-C4-O5 0°; N3-C4-C6-N7 0°,0.00
2,C1-C2-N3-C4 -180°; C2-N3-C4-O5 0°; N3-C4-C6-N7 180°,4.54
3,C1-C2-N3-C4 72°; C2-N3-C4-O5 0°; N3-C4-C6-N7 180°,6.15
4,C1-C2-N3-C4 -90°; C2-N3-C4-O5 179°; N3-C4-C6-N7 67°,26.33

### N#C[C@H](Cc1ccncc1)C(N)=O

conformer,shape,ΔE (kJ/mol)
1,C2-C3-C4-C5 -64°; C3-C4-C5-C6 -91°; C2-C3-C11-N12 0°; C3-C11-N12-H21 178°,0.00
2,C2-C3-C4-C5 66°; C3-C4-C5-C6 87°; C2-C3-C11-N12 -1°; C3-C11-N12-H21 0°,4.26
3,C2-C3-C4-C5 163°; C3-C4-C5-C6 -87°; C2-C3-C11-N12 -76°; C3-C11-N12-H21 11°,11.76

### C=C[C@H](OC/C=C/B(O)O)C(=O)O

conformer,shape,ΔE (kJ/mol)
1,C1-C2-C3-O4 0°; C2-C3-O4-C5 166°; C3-O4-C5-C6 -67°; O4-C5-C6-C7 128°; C6-C7-B8-O9 0°,0.00
2,C1-C2-C3-O4 -133°; C2-C3-O4-C5 175°; C3-O4-C5-C6 178°; O4-C5-C6-C7 135°; C6-C7-B8-O9 -166°,7.08
3,C1-C2-C3-O4 8°; C2-C3-O4-C5 84°; C3-O4-C5-C6 73°; O4-C5-C6-C7 -123°; C6-C7-B8-O9 -177°,7.98
4,C1-C2-C3-O4 -127°; C2-C3-O4-C5 69°; C3-O4-C5-C6 178°; O4-C5-C6-C7 -130°; C6-C7-B8-O9 -179°,19.42

### CS(=O)(=O)C[C@H](O)CCO

conformer,shape,ΔE (kJ/mol)
1,C1-S2-C5-C6 73°; S2-C5-C6-O7 -70°; C5-C6-O7-H17 -166°; C5-C6-C8-C9 -170°; C6-C8-C9-O10 -61°; hydrogen bond O7-H···O10 1.93 Å,0.00
2,C1-S2-C5-C6 -73°; S2-C5-C6-O7 -70°; C5-C6-O7-H17 55°; C5-C6-C8-C9 -175°; C6-C8-C9-O10 65°; hydrogen bond O7-H···O3 2.00 Å,1.53
3,C1-S2-C5-C6 -75°; S2-C5-C6-O7 -69°; C5-C6-O7-H17 53°; C5-C6-C8-C9 64°; C6-C8-C9-O10 71°; hydrogen bond O7-H···O3 1.95 Å; hydrogen bond O10-H···O7 1.98 Å,2.12
4,C1-S2-C5-C6 168°; S2-C5-C6-O7 -73°; C5-C6-O7-H17 54°; C5-C6-C8-C9 168°; C6-C8-C9-O10 51°; hydrogen bond O7-H···O4 2.00 Å,3.46
5,C1-S2-C5-C6 -160°; S2-C5-C6-O7 71°; C5-C6-O7-H17 -57°; C5-C6-C8-C9 -170°; C6-C8-C9-O10 -69°; hydrogen bond O7-H···O3 2.00 Å; hydrogen bond O10-H···O7 2.02 Å,5.50

### CC(=O)c1ccccc1O[Si](C)(C)C

conformer,shape,ΔE (kJ/mol)
1,C1-C2-C4-C5 -151°; C8-C9-O10-Si11 -80°; C9-O10-Si11-C12 69°,0.00
2,C1-C2-C4-C5 160°; C8-C9-O10-Si11 11°; C9-O10-Si11-C12 54°,2.20
3,C1-C2-C4-C5 -157°; C8-C9-O10-Si11 -51°; C9-O10-Si11-C12 -156°,2.20